Electron affinities of radicals, calculated (isolated molecules, 298.15 K, ±0.03 eV)

radical: anion, electron affinity (eV)
C1CC(C2CO2)[N]1: C1CC(C2CO2)[N-]1, 0.902
CN([CH]C(=O)O)C(=O)Cc1ccccc1: CN([CH-]C(=O)O)C(=O)Cc1ccccc1, 2.112
CN(CC([O])=O)C(=O)Cc1ccccc1: CN(CC(=O)[O-])C(=O)Cc1ccccc1, 3.964
CN(CC(=O)O)C(=O)[CH]c1ccccc1: CN(CC(=O)O)C(=O)[CH-]c1ccccc1, 2.609
CCc1ncc(C([O])=O)cn1: CCc1ncc(C(=O)[O-])cn1, 4.022